Bonds broken and formed, calculated (isolated molecules, 298.15 K, bond dissociation enthalpies in kJ/mol, from a machine-learned potential, ±2 kJ/mol)

CC(=O)N1CCNCC1 + BrBr (bromine) → CC(=O)N1CCN(Br)CC1 + Br (hydrogen bromide)
Broken: N-H in CC(=O)N1CCNCC1 399, Br-Br in BrBr (bromine) 192
Formed: N-Br in CC(=O)N1CCN(Br)CC1 202, H-Br in Br (hydrogen bromide) 365
ΔH = 591 - 567 = 24 kJ/mol